A distorted molecule, computed positions (Å) and forces (kcal/mol/Å, ±0.2). Atoms in the order of the SMILES, hydrogens last

**C=CCC[C@@H](OC(C)=O)[S@@](C)=O**

Energy above the relaxed shape: 188.3 kcal/mol

26
positions, forces
C 2.112 3.604 -0.591 -11.5 -326.0 168.1
C 1.781 2.467 -1.202 -76.9 204.6 -131.9
C 1.175 1.250 -1.017 43.9 -118.4 71.5
C -0.338 1.046 -1.116 -7.5 42.3 136.4
C -0.767 -0.371 -0.532 128.8 -4.7 -83.9
O -0.295 -0.731 0.820 -65.1 85.1 -79.6
C 0.321 -1.855 0.963 7.9 125.3 224.7
C 0.746 -1.796 2.463 -60.7 -26.0 53.9
O 0.734 -2.616 0.273 59.1 -157.8 -173.3
S -2.412 -0.509 -0.856 6.5 -133.3 -68.9
C -2.505 -2.352 -0.122 33.3 121.5 70.5
O -3.088 0.308 0.043 -72.1 81.5 83.6
H 2.419 3.383 0.710 -15.7 5.2 -73.5
H 2.293 4.476 -0.595 46.3 267.0 -49.3
H 1.134 3.008 -2.222 50.4 -37.1 32.3
H 1.490 1.051 0.122 -15.5 -15.3 -47.9
H 1.831 0.567 -1.735 -40.8 10.5 35.6
H -0.778 1.333 -2.004 -16.4 -8.7 -54.7
H -0.921 1.814 -0.394 39.6 -27.9 -27.5
H -0.133 -0.942 -1.427 -42.2 1.7 59.4
H 1.031 -2.776 2.748 23.1 -26.0 -4.5
H -0.237 -1.819 3.228 56.1 29.1 -46.9
H 1.596 -1.124 2.737 -29.3 -2.6 -9.3
H -1.726 -2.877 -0.549 25.0 -36.4 -20.9
H -2.311 -2.042 1.001 -6.7 -22.6 -49.4
H -3.496 -2.543 -0.217 -59.7 -31.0 -14.5

Bond to hydrogen, length, relaxed length, force on H away from its neighbour:
C1–H13 1.355 1.083 -75.0
C1–H14 0.891 1.080 271.1
C2–H15 1.324 1.085 -64.7
C3–H16 1.198 1.091 -47.1
C3–H17 1.188 1.093 -50.1
C4–H18 1.032 1.094 51.7
C4–H19 1.205 1.090 -53.4
C5–H20 1.237 1.092 -65.4
C8–H21 1.060 1.083 29.0
C8–H22 1.246 1.088 -73.6
C8–H23 1.118 1.087 -26.1
C11–H24 1.032 1.089 46.0
C11–H25 1.181 1.087 -54.0
C11–H26 1.014 1.087 65.6